# Bond strengths of CC1COC(=O)C1c1ccc(Cl)cc1, calculated (isolated molecules, 298.15 K, ±0.03 eV)

bond	radicals formed	bond dissociation enthalpy (eV)
C-C	[CH3] + O=C1OC[CH]C1c1ccc(Cl)cc1	3.909
C-C	CC1[CH]C(=O)OC1 + Clc1cc[c]cc1	4.289
C-Cl	CC1COC(=O)C1c1cc[c]cc1 + [Cl]	4.210
C-H	[CH2]C1COC(=O)C1c1ccc(Cl)cc1 + [H]	4.420
C-H	C[C]1COC(=O)C1c1ccc(Cl)cc1 + [H]	4.232
C-H	CC1[CH]OC(=O)C1c1ccc(Cl)cc1 + [H]	4.236
C-H	CC1COC(=O)[C]1c1ccc(Cl)cc1 + [H]	3.588
C-H	CC1COC(=O)C1c1[c]cc(Cl)cc1 + [H]	4.887
C-H	CC1COC(=O)C1c1c[c]c(Cl)cc1 + [H]	4.968